## Isomers (calculated, isolated molecules, 298.15 K)

### C12H18N4 (±0.3 kcal/mol)

isomer                   enthalpy above the lowest of these (kcal/mol)
Cc1cnnnc1/N=C/C1CCCCCC1  0.0
Cc1cnnnc1/N=C\C1CCCCCC1  1.5

### C14H22 (±0.6 kcal/mol)

isomer                              enthalpy above the lowest of these (kcal/mol)
CC(C)Cc1cccc(C(C)(C)C)c1            0.0
CCc1cccc(CCC(C)(C)C)c1              0.8
C[C@@H](Cc1ccccc1)CC(C)(C)C         3.5
CC(C)(C)CC(C)(C)c1ccccc1            5.9
C=C[C@@H](C#CC)C[C@H](C=C)C(C)(C)C  70.6
C#CC[C@@H](C=C)C[C@H](C=C)C(C)(C)C  73.8

### C6H12N2O (±0.4 kcal/mol)

isomer                 enthalpy above the lowest of these (kcal/mol)
C[C@@H]1CCN(C(N)=O)C1  0.0
CC(=O)N[C@@H]1CCNC1    13.7
NC[C@@H]1CCN(C=O)C1    18.3
NCN1CC[C@@H](C=O)C1    35.9

### C6H9N3O2 (±0.5 kcal/mol)

isomer                   enthalpy above the lowest of these (kcal/mol)
CC(=O)Nc1cc(CO)n[nH]1    0.0
CN(C)c1cc(C(=O)O)[nH]n1  2.7

### C6H8N4O2 (±0.5 kcal/mol)

isomer                           enthalpy above the lowest of these (kcal/mol)
NC(=O)c1ncnnc1CCO                0.0
COC(=O)c1ncncc1NN                8.3
NC/C(=N/O)c1cncnc1O              17.2
C=C(c1c[nH]c(CN)n1)[N+](=O)[O-]  55.0
C#CN[C@@H](NC)Oc1conn1           90.0

### C14H26N2O2S2 (±0.9 kcal/mol)

isomer                                                    enthalpy above the lowest of these (kcal/mol)
N[C@@H]1S[C@@H]2C[C@H](NC[C@@H]3CCOCCS3)C[C@@H]2[C@H]1CO  0.0
CO[C@@H](C[C@@H]1CNC[C@H](/C=N/O)C1)[C@@H]1CCCS[C@@H]1S   29.2

### C10H10BN3O4 (±0.3 kcal/mol)

isomer                           enthalpy above the lowest of these (kcal/mol)
Cc1nc(/C=C/c2nccc(B(O)O)n2)oc1O  0.0
Cc1nc(/C=C\c2nccc(B(O)O)n2)oc1O  3.0

### C15H16N2O2 (±0.8 kcal/mol)

isomer                                 enthalpy above the lowest of these (kcal/mol)
O=C(N[C@@H]1CCCN1)c1cccc2cc(O)ccc12    0.0
CC(=O)c1ccc2ccc(N(C)[C@@H]3CCO3)cc2n1  37.9